# Heats of reaction, calculated (isolated molecules, 298.15 K, ±0.02 eV)

reaction	heat of reaction (eV)	ΔG (eV)	log10 K
CC(=S)C(F)F + ClCl → CC(=S)C(F)(F)Cl + Cl	-1.190	-1.145	19.3
CC(=S)C(F)F + ClCl → FC(F)C(=S)CCl + Cl	-0.959	-0.936	15.8
CC(=S)C1CC1 + [H][H] → CC(=S)C(C)C	-1.459	-1.114	18.8
CC(=S)C1CC1 + [H][H] → CCCC(C)=S	-1.411	-1.093	18.5
CC(=S)C=O + NO → CC(=S)C=NO + O	-0.689	-0.615	10.4
CC(=S)C=O + [H][H] → CC(=S)CO	-0.718	-0.354	6.0
CC(=S)CCO + C → CC(C)=S + CCO	0.112	0.014	-0.2
CC(=S)CCO → CC(=S)CC=O + [H][H]	0.800	0.398	-6.7
CC(=S)CO + C → CC + OCC=S	0.198	0.199	-3.4
CC(=S)CO → CC(=S)C=O + [H][H]	0.718	0.354	-6.0
CC(=S)C[Si](C)(C)C + ClCl → CC(=S)C(Cl)[Si](C)(C)C + Cl	-1.171	-1.138	19.2
CC(=S)C[Si](C)(C)C + ClCl → CC(=S)C[Si](C)(C)CCl + Cl	-1.111	-1.093	18.5